Calculated isomers (isolated molecules, 298.15 K)

**C10H17F3N2 (±0.011 eV)**

isomer: ΔH relative to the lowest isomer listed (eV)
CN(CF)[C@H]1C[C@@H]2[C@H]1CCN[C@@H]2C(F)F: 0.000
CN(CF)[C@H]1C[C@@H]2[C@H]1CCN[C@H]2C(F)F: 0.105
CN(CF)[C@H]1C[C@H]2[C@@H]1CCN[C@@H]2C(F)F: 0.108
CN(CF)[C@H]1C[C@H]2[C@H]1CCN[C@@H]2C(F)F: 0.400

**C12H18N4O (±0.012 eV)**

C(/Cc1c[nH]cn1)=N\[C@H]1CC[C@H]2NOC[C@H]2C1: 0.000
C(/Cc1c[nH]cn1)=N/[C@H]1CC[C@@H]2NOC[C@@H]2C1: 0.121
C(/Cc1c[nH]cn1)=N/[C@H]1CC[C@H]2NOC[C@H]2C1: 0.132
C(/Cc1c[nH]cn1)=N/[C@H]1CC[C@H]2NOC[C@@H]2C1: 0.209

**C5H8O2S (±0.016 eV)**

C[C@H]1C[C@H](S)C(=O)O1: 0.000
COC(=O)/C=C/SC: 0.772
C=CCC(=O)OCS: 0.837
CC1=CCCS1(=O)=O: 1.050
O=CC(=S)CCCO: 1.373
C[S@](=O)C(=O)C1CC1: 2.099
CS(=O)(=O)[C@H]1[C@H]2C[C@H]21: 2.978
C[C@H]1C=C1S(C)(=O)=O: 3.368

**C8H13NO (±0.009 eV)**

CC#CC/C(=N\CC)OC: 0.000
CC#CC/C(=N/CC)OC: 0.179

**C7H11NO (±0.008 eV)**

C#C[C@H]1CCC[C@H](N)O1: 0.000
C#C[C@H]1CCC[C@@H](N)O1: 0.014

**C11H19NS (±0.02 eV)**

C1C[C@H]2CCN[C@]23CSCC[C@H]3C1: 0.000
C1CC[C@]23NCC[C@H]2SCC[C@@H]3C1: 0.069
C1CC[C@H]2CC[C@@H]3NCS[C@]23CC1: 0.224
C1C[C@]23CCSCC[C@@H]2CC[C@@H]3N1: 0.342
C[C@H]1[C@@H]2C[C@H]3NCS[C@H]3[C@H]2C[C@H]1C: 0.475
C[C@H](C1CC1)[C@@H]1S[C@H]2CNCC[C@@H]12: 1.764

**C7H13NO (±0.008 eV)**

C=C(C)[C@H](N)C[C@H]1CO1: 0.000
C=C(C)[C@H](N)C[C@@H]1CO1: 0.032

**C5H6F4O (±0.009 eV)**

C/C(=C\OC(F)(F)F)CF: 0.000
C/C(=C/OC(F)(F)F)CF: 0.040